## Computed bonds broken and formed (isolated molecules, 298.15 K, bond dissociation enthalpies in kJ/mol, ±2 kJ/mol)

Cc1csc([N+](=O)[O-])n1 + hydrogen chloride (Cl) -> O=[N+]([O-])c1nc(Cl)cs1 + methane (C): ΔH 43 kJ/mol
  broken: C-C in Cc1csc([N+](=O)[O-])n1 454, Cl-H in hydrogen chloride (Cl) 431
  formed: C-Cl in O=[N+]([O-])c1nc(Cl)cs1 404, C-H in methane (C) 438

Cc1nc(C#N)cs1 + water (O) -> Cc1nc(O)cs1 + hydrogen cyanide (C#N): ΔH 44 kJ/mol
  broken: C-C in Cc1nc(C#N)cs1 558, O-H in water (O) 496
  formed: C-O in Cc1nc(O)cs1 482, C-H in hydrogen cyanide (C#N) 528

Cc1nc(C(C)C)cs1 + methane (C) -> Cc1csc(C)n1 + propane (CCC): ΔH 18 kJ/mol
  broken: C-C in Cc1nc(C(C)C)cs1 439, C-H in methane (C) 438
  formed: C-C in Cc1csc(C)n1 447, C-H in propane (CCC) 412

Cc1nc(Cl)cs1 + hydrogen sulfide (S) -> methanethiol (CS) + Clc1cscn1: ΔH 41 kJ/mol
  broken: C-C in Cc1nc(Cl)cs1 442, S-H in hydrogen sulfide (S) 380
  formed: C-S in methanethiol (CS) 311, C-H in Clc1cscn1 470